## Enthalpies of homolysis of NCc1nc(O)co1 (computed, gas phase, 298.15 K, machine-learned potential, ±1.9 kJ/mol)

bond	radicals formed	enthalpy of homolysis (kJ/mol)
C-N	[NH2] + [CH2]c1nc(O)co1	298.1
C-C	[CH2]N + Oc1co[c]n1	440.4
C-O	NCc1n[c]co1 + [OH]	491.9
N-H	[NH]Cc1nc(O)co1 + [H]	422.7
C-H	N[CH]c1nc(O)co1 + [H]	327.2
O-H	NCc1nc([O])co1 + [H]	341.3
C-H	NCc1nc(O)[c]o1 + [H]	515.3